**Calculated tautomers (gas phase, 298.15 K, ±2 kJ/mol)**

{"tautomer_a": "N=C(O)C1CCCC(Br)N1", "tautomer_b": "NC(=O)C1CCCC(Br)N1", "delta_h_a_to_b_kj_per_mol": -56.0, "delta_g_a_to_b_kj_per_mol": -57.5}
{"tautomer_a": "NC(O)=C1CCCC(Br)N1", "tautomer_b": "NC(=O)C1CCCC(Br)N1", "delta_h_a_to_b_kj_per_mol": -94.9, "delta_g_a_to_b_kj_per_mol": -93.8}
{"tautomer_a": "C=C(O)NCC(=O)N(C)CSC", "tautomer_b": "CSCN(C)C(=O)CNC(C)=O", "delta_h_a_to_b_kj_per_mol": -106.6, "delta_g_a_to_b_kj_per_mol": -111.1}
{"tautomer_a": "CSCN(C)C(O)=CNC(C)=O", "tautomer_b": "CSCN(C)C(=O)CNC(C)=O", "delta_h_a_to_b_kj_per_mol": -83.3, "delta_g_a_to_b_kj_per_mol": -91.4}
{"tautomer_a": "C=C(O)NC=C(O)N(C)CSC", "tautomer_b": "CSCN(C)C(=O)CNC(C)=O", "delta_h_a_to_b_kj_per_mol": -207.9, "delta_g_a_to_b_kj_per_mol": -214.0}
{"tautomer_a": "CSCN(C)C(=O)CN=C(C)O", "tautomer_b": "CSCN(C)C(=O)CNC(C)=O", "delta_h_a_to_b_kj_per_mol": -60.5, "delta_g_a_to_b_kj_per_mol": -68.9}
{"tautomer_a": "COC(O)=C1CCCCC1C(F)(F)F", "tautomer_b": "COC(=O)C1CCCCC1C(F)(F)F", "delta_h_a_to_b_kj_per_mol": -115.9, "delta_g_a_to_b_kj_per_mol": -114.6}